Computed positions (Å), relaxed molecules. Atoms in the order of the SMILES, hydrogens last

C=CO[C@@H](C=C)/C=C\c1ccc(Cl)cc1:

atom x y z
C1 -2.209 -0.997 1.344
C2 -2.818 0.188 1.401
O3 -2.390 1.382 0.918
C4 -1.118 1.394 0.256
C5 -1.088 2.653 -0.554
C6 -0.976 2.670 -1.880
C7 -0.033 1.382 1.293
C8 1.031 0.573 1.351
C9 1.394 -0.471 0.379
C10 1.337 -0.262 -1.001
C11 1.665 -1.275 -1.893
C12 2.058 -2.512 -1.399
Cl13 2.461 -3.782 -2.504
C14 2.146 -2.742 -0.032
C15 1.822 -1.718 0.846
H16 -2.721 -1.847 1.766
H17 -1.236 -1.156 0.908
H18 -3.786 0.309 1.864
H19 -1.052 0.528 -0.406
H20 -1.161 3.577 0.007
H21 -0.948 3.599 -2.430
H22 -0.916 1.752 -2.449
H23 -0.184 2.096 2.095
H24 1.676 0.653 2.218
H25 1.064 0.713 -1.381
H26 1.626 -1.110 -2.959
H27 2.464 -3.708 0.331
H28 1.889 -1.891 1.912

Angles: C1–C2–O3 128°, C2–O3–C4 117°, O3–C4–C5 106°, O3–C4–C7 109°, C5–C4–C7 111°, C4–C5–C6 123°, C4–C7–C8 128°, C7–C8–C9 127°, C8–C9–C10 122°, C8–C9–C15 119°, C10–C9–C15 118°, C9–C10–C11 121°, C10–C11–C12 119°, C11–C12–Cl13 119°, C11–C12–C14 121°, Cl13–C12–C14 119°, C12–C14–C15 119°, C9–C15–C14 121°

C4 [C@@H]: H19, C5, C7 clockwise seen from O3
C7=C8 Z: C4 and C9 on the same side

OCCN1C=CCC1:

atom x y z
O1 0.313 -2.847 0.464
C2 0.354 -1.891 1.502
C3 -0.512 -0.693 1.164
N4 -0.089 -0.110 -0.101
C5 1.088 0.665 -0.085
C6 1.049 1.691 -0.942
C7 -0.271 1.657 -1.672
C8 -1.092 0.748 -0.752
H9 0.355 -2.339 -0.354
H10 1.384 -1.572 1.692
H11 -0.015 -2.373 2.406
H12 -1.540 -1.035 1.036
H13 -0.494 0.043 1.979
H14 1.911 0.360 0.543
H15 1.868 2.356 -1.158
H16 -0.734 2.632 -1.803
H17 -0.149 1.207 -2.661
H18 -1.836 0.146 -1.269
H19 -1.596 1.357 0.011

Angles: O1–C2–C3 111°, C2–C3–N4 110°, C3–N4–C5 117°, C3–N4–C8 115°, C5–N4–C8 105°, N4–C5–C6 113°, C5–C6–C7 109°, C6–C7–C8 101°, N4–C8–C7 104°